Geometry, computed (isolated molecules, Å, at the energy minimum):

O=C(O)C/C=C/C=C\CO, C7H10O3:

Rotational constants (GHz): 3.439, 0.398, 0.385

20
C7H10O3
O -4.05 -0.34 -1.74
H 3.42 0.93 0.93
C 0.34 -0.20 -0.15
H 3.01 -0.98 2.53
O 2.26 0.67 3.39
C 1.65 0.43 -0.05
H 1.97 0.97 -0.93
H 1.65 1.38 3.18
H -0.06 0.42 -2.11
H -2.09 -1.19 -0.42
H -1.74 -1.59 -2.09
O -2.62 1.29 -2.31
H -0.04 -0.74 0.71
C -1.76 -0.76 -1.37
C 2.48 0.40 1.00
H 1.27 -0.81 2.31
C -0.42 -0.13 -1.25
C 2.22 -0.27 2.32
C -2.82 0.19 -1.86
H -4.66 0.31 -2.10

O=C(O)C/C=C\C=C/CO, C7H10O3:

Rotational constants (GHz): 1.810, 1.040, 0.713

20
C7H10O3
O 1.89 0.31 1.58
H 3.61 1.23 0.43
C 1.76 1.02 0.61
C 0.46 1.41 -0.04
H 0.25 -1.49 0.30
C -0.69 -0.02 -1.77
H -0.35 1.12 0.62
H -2.82 -0.15 -1.39
C -1.85 -1.11 0.18
O -0.52 -1.08 2.18
C -1.85 -0.42 -0.97
C 0.32 0.77 -1.39
H -0.77 -2.74 1.00
H 0.47 2.50 -0.15
H -0.69 -0.35 -2.81
H -2.80 -1.31 0.66
H 0.31 -0.60 2.20
H 1.09 1.01 -2.11
O 2.82 1.55 -0.03
C -0.65 -1.66 0.89

O=C(O)C/C=C\C=C\CO, C7H10O3:

Rotational constants (GHz): 2.477, 0.546, 0.480

20
C7H10O3
H 0.48 -0.10 -2.31
H -2.91 -2.29 0.17
C -0.52 -1.96 -0.69
C 1.52 1.74 0.47
C 0.62 0.14 -1.26
H 2.37 2.42 0.48
C -1.09 -2.95 0.28
C 0.08 -0.82 -0.31
H 1.57 1.93 -1.74
H -0.64 -3.93 0.14
H -0.64 -2.19 -1.74
H 1.72 0.90 1.13
O -2.48 -3.15 0.07
H -0.88 -2.63 1.30
O -0.49 1.98 1.78
H 0.16 -0.60 0.75
C 1.25 1.28 -0.94
O 0.20 3.70 0.52
H -0.62 4.07 0.88
C 0.31 2.45 1.02

OB(O)[C@H]1OCC[C@H]2[C@@H]1c1nncnc1[C@H]2O, C9H12BN3O4:

Rotational constants (GHz): 0.667, 0.477, 0.305

29
C9H12BN3O4
O -1.65 1.71 0.32
H 1.65 -1.28 2.19
C -0.25 -0.58 1.37
H -0.59 -1.55 1.75
N 2.68 -1.83 -0.39
O 1.86 0.62 1.40
C -0.94 1.85 1.54
B -1.72 1.04 -2.02
O -1.53 0.23 -3.08
N 0.48 -1.53 -2.08
H 3.51 -2.69 -2.09
C -0.71 -0.50 -0.12
H -0.87 -0.47 -2.95
H -0.25 0.62 3.17
C -0.84 0.52 2.26
H -1.64 -1.06 -0.25
H -1.85 0.22 2.55
H 2.82 0.52 1.35
O -2.66 2.01 -2.12
C 2.63 -2.23 -1.68
C 1.55 -1.30 0.02
C 1.28 -0.67 1.36
H 0.08 1.39 -0.75
H -1.51 2.56 2.14
H -2.73 2.48 -1.28
N 1.62 -2.09 -2.53
H 0.05 2.27 1.35
C 0.44 -1.17 -0.82
C -0.91 0.94 -0.63

C[C@@H]1CC[C@H](Cl)CC1, C7H13Cl:

Rotational constants (GHz): 2.806, 1.145, 1.084

21
C7H13Cl
H -0.18 -2.02 -1.87
C -0.58 -0.95 0.65
C -0.71 -0.28 -0.72
C 0.98 0.88 1.43
H 1.82 2.05 -0.16
C 0.56 0.51 -1.03
H 0.09 2.28 0.11
C -0.26 0.06 1.75
C -1.00 -1.30 -1.80
H 0.45 1.03 -1.99
Cl 2.45 -0.16 1.52
H 0.22 -1.70 0.60
H 1.40 -0.18 -1.14
C 0.89 1.53 0.06
H 1.14 1.64 2.20
H -1.10 -0.82 -2.78
H -1.50 -1.48 0.89
H -1.92 -1.85 -1.59
H -0.13 -0.44 2.71
H -1.09 0.76 1.85
H -1.54 0.43 -0.67

CN(C)[C@H]1C[C@@H](CO)CC[C@@H]1c1ccccc1, C15H23NO:

Rotational constants (GHz): 0.844, 0.273, 0.237

40
C15H23NO
H -1.89 0.08 -2.51
H 0.81 -0.95 -0.99
H 4.63 3.43 -0.54
C 1.95 1.76 0.72
C -0.64 0.25 0.02
H -1.61 -1.49 -0.80
H 0.23 -2.97 2.11
C 2.75 0.70 -1.27
H -1.05 1.54 -3.07
H -3.01 1.54 -0.75
C -1.40 -1.78 1.31
C 3.85 2.68 -0.45
C 1.06 -1.24 1.10
H 1.25 1.82 1.54
C 3.76 1.66 -1.39
H 2.68 -0.10 -2.01
H 3.01 3.52 1.34
H -2.17 -3.55 2.25
H -2.38 -3.50 0.49
H 0.08 -3.01 0.36
C 0.02 -2.35 1.23
C -1.66 -0.88 0.11
C 2.95 2.72 0.60
H -0.69 0.81 0.97
H -2.10 2.89 -1.44
H -1.48 -1.18 2.22
H 1.06 -0.64 2.02
N -0.90 1.25 -1.02
C -2.41 -2.90 1.40
H -4.34 -3.03 1.64
O -3.70 -2.33 1.58
C -1.00 0.71 -2.36
H -2.68 -0.48 0.17
C 1.84 0.74 -0.22
C -2.05 2.08 -0.72
H -1.94 2.51 0.28
H 2.06 -1.67 1.00
H 4.45 1.61 -2.21
C 0.77 -0.33 -0.09
H -0.11 0.12 -2.60